# Computed geometry and vibrations of CSCC(=O)CC(C)=O, C6H10O2S (gas phase, Å, at the energy minimum)

19
CSCC(=O)CC(C)=O C6H10O2S
C 2.547 -1.571 -1.503
S 0.976 -2.293 -0.997
C -0.102 -0.865 -1.265
C 0.247 0.185 -0.244
O 0.960 1.128 -0.508
C -0.348 0.000 1.142
C -1.730 0.641 1.109
C -1.806 2.076 1.544
O -2.686 0.020 0.704
H 2.793 -0.698 -0.902
H 3.302 -2.339 -1.351
H 2.519 -1.297 -2.555
H 0.030 -0.474 -2.271
H -1.123 -1.219 -1.120
H 0.298 0.493 1.864
H -0.458 -1.057 1.368
H -1.039 2.654 1.026
H -2.793 2.479 1.345
H -1.587 2.138 2.611

Harmonic vibrations (cm^-1): 36, 48, 54, 104, 133, 147, 168, 179, 282, 337, 415, 484, 534, 537, 676, 724, 755, 819, 840, 889, 928, 981, 993, 1039, 1052, 1112, 1169, 1215, 1235, 1278, 1300, 1365, 1398, 1459, 1471, 1475, 1482, 1484, 1491, 1749, 1778, 3042, 3049, 3068, 3086, 3112, 3140, 3143, 3151, 3158, 3168
Zero-point energy: 95.4 kcal/mol
Entropy at 298.15 K (vibrations below 60 cm^-1 counted as 60): 441.8 J/(mol K)
Rotational constants (GHz): 2.909, 0.730, 0.639